# Bond dissociation enthalpy by substituent (calculated, gas phase, 298.15 K, machine-learned potential, ±2 kJ/mol)

substituent: molecule | product | bond dissociation enthalpy (kJ/mol)
carboxy: O=C(O)c1cccnc1Br | O=C(O)c1cc[c]nc1Br + [H] | 453
phenyl: Brc1ncccc1-c1ccccc1 | Brc1n[c]ccc1-c1ccccc1 + [H] | 453
methoxycarbonyl: COC(=O)c1cccnc1Br | COC(=O)c1cc[c]nc1Br + [H] | 453
tert-butyl: CC(C)(C)c1cccnc1Br | CC(C)(C)c1cc[c]nc1Br + [H] | 454
acetyl: CC(=O)c1cccnc1Br | CC(=O)c1cc[c]nc1Br + [H] | 454
formyl: O=Cc1cccnc1Br | O=Cc1cc[c]nc1Br + [H] | 454
ethynyl: C#Cc1cccnc1Br | C#Cc1cc[c]nc1Br + [H] | 454
cyclopropyl: Brc1ncccc1C1CC1 | Brc1n[c]ccc1C1CC1 + [H] | 454
trifluoromethyl: FC(F)(F)c1cccnc1Br | FC(F)(F)c1cc[c]nc1Br + [H] | 455
fluoro: Fc1cccnc1Br | Fc1cc[c]nc1Br + [H] | 458
methoxy: COc1cccnc1Br | COc1cc[c]nc1Br + [H] | 458
hydroxy: Oc1cccnc1Br | Oc1cc[c]nc1Br + [H] | 459